Bond lengths and angles, calculated (gas phase, atoms numbered as in the SMILES, hydrogens last)

**NC[C@@H]1CNC[C@@H]1C(N)=O**

bond: length (Å)
N1-C2: 1.459
C2-C3: 1.519
C3-C4: 1.538
C4-N5: 1.477
N5-C6: 1.468
C6-C7: 1.523
C7-C8: 1.521
C8-N9: 1.351
C8=O10: 1.223
C7-C3: 1.547

angle: value (degrees)
N1-C2-C3: 110.3
C2-C3-C4: 113.8
C2-C3-C7: 115.3
C4-C3-C7: 104.1
C3-C4-N5: 105.7
C4-N5-C6: 107.5
N5-C6-C7: 102.6
C6-C7-C8: 114.8
C6-C7-C3: 101.0
C8-C7-C3: 111.8
C7-C8-N9: 116.3
C7-C8-O10: 120.8
N9-C8-O10: 122.9

**NC[C@@H]1CNC[C@@H]2OCC[C@@]12/C=N/[C@@H]1CCNC1**

bond: length (Å)
N1-C2: 1.455
C2-C3: 1.532
C3-C4: 1.535
C4-N5: 1.461
N5-C6: 1.463
C6-C7: 1.507
C7-O8: 1.412
O8-C9: 1.440
C9-C10: 1.545
C10-C11: 1.533
C11-C12: 1.514
C12=N13: 1.269
N13-C14: 1.455
C14-C15: 1.543
C15-C16: 1.547
C16-N17: 1.466
N17-C18: 1.459
C11-C3: 1.539
C18-C14: 1.536
C11-C7: 1.530

angle: value (degrees)
N1-C2-C3: 117.6
C2-C3-C4: 108.6
C2-C3-C11: 115.6
C4-C3-C11: 108.3
C3-C4-N5: 112.2
C4-N5-C6: 112.8
N5-C6-C7: 104.7
C6-C7-O8: 115.3
C6-C7-C11: 114.4
O8-C7-C11: 103.7
C7-O8-C9: 105.2
O8-C9-C10: 107.1
C9-C10-C11: 101.7
C10-C11-C12: 108.9